## Conformers of COc1ccc([C@H]2C=C(CCO)C2)cc1 (computed, gas phase, atoms numbered as in the SMILES, hydrogens last, ±0.004 eV)

conformer: shape | ΔE (eV)
1: C1-O2-C3-C4 0°; C5-C6-C7-C8 -15°; C8-C9-C10-C11 111°; C9-C10-C11-O12 -62°; C10-C11-O12-H27 51° | 0.000
2: C1-O2-C3-C4 0°; C5-C6-C7-C8 139°; C8-C9-C10-C11 -105°; C9-C10-C11-O12 63°; C10-C11-O12-H27 -47° | 0.000
3: C1-O2-C3-C4 0°; C5-C6-C7-C8 -51°; C8-C9-C10-C11 101°; C9-C10-C11-O12 -63°; C10-C11-O12-H27 43° | 0.005
4: C1-O2-C3-C4 179°; C5-C6-C7-C8 142°; C8-C9-C10-C11 -106°; C9-C10-C11-O12 63°; C10-C11-O12-H27 -47° | 0.007
5: C1-O2-C3-C4 -180°; C5-C6-C7-C8 -44°; C8-C9-C10-C11 -12°; C9-C10-C11-O12 -65°; C10-C11-O12-H27 53° | 0.014